## Computed enthalpies of isomers of C7H11FO (isolated molecules, 298.15 K, ±0.008 eV)

isomer,enthalpy above the lowest of these (eV)
OCC/C=C\C=C/CF,0.161
OCC/C=C\C=C\CF,0.049
OCC/C=C/C=C/CF,0.000
OCC/C=C/C=C\CF,0.073